Bond strengths (calculated, gas phase, 298.15 K, some bonds left out, ±2 kJ/mol):

C=CC(Cc1ccccc1)NC=COC(C)=O

bond: radicals formed, bond dissociation enthalpy (kJ/mol)
C-C: [CH]=C + CC(=O)OC=CN[CH]Cc1ccccc1, 389.4
C-C: C=C[CH]NC=COC(C)=O + [CH2]c1ccccc1, 237.9
C-C: [CH2]C(C=C)NC=COC(C)=O + [c]1ccccc1, 440.7
C-N: C=C[CH]Cc1ccccc1 + CC(=O)OC=C[NH], 240.8
C-N: C=CC([NH])Cc1ccccc1 + [CH]=COC(C)=O, 431.8
C-O: [CH]=CNC(C=C)Cc1ccccc1 + CC([O])=O, 425.1
C-O: C=CC(Cc1ccccc1)NC=C[O] + C[C]=O, 259.6
C-C: C=CC(Cc1ccccc1)NC=CO[C]=O + [CH3], 400.9
C-H: [CH]=CC(Cc1ccccc1)NC=COC(C)=O + [H], 466.9
C-H: C=[C]C(Cc1ccccc1)NC=COC(C)=O + [H], 456.3
C-H: C=C[C](Cc1ccccc1)NC=COC(C)=O + [H], 325.3
C-H: C=CC([CH]c1ccccc1)NC=COC(C)=O + [H], 381.6
C-H: C=CC(Cc1[c]cccc1)NC=COC(C)=O + [H], 472.7
C-H: C=CC(Cc1c[c]ccc1)NC=COC(C)=O + [H], 471.1
C-H: C=CC(Cc1cc[c]cc1)NC=COC(C)=O + [H], 471.5
N-H: C=CC(Cc1ccccc1)[N]C=COC(C)=O + [H], 360.6
C-H: C=CC(Cc1ccccc1)N[C]=COC(C)=O + [H], 461.4
C-H: C=CC(Cc1ccccc1)NC=[C]OC(C)=O + [H], 480.3
C-H: [CH2]C(=O)OC=CNC(C=C)Cc1ccccc1 + [H], 411.9

CCN1CC1c1ccc(OC)cc1

C-C: [CH3] + [CH2]N1CC1c1ccc(OC)cc1, 361.5
C-N: [CH2]C + COc1ccc(C2C[N]2)cc1, 336.9
C-C: CCN1[CH]C1 + COc1cc[c]cc1, 464.8
C-O: CCN1CC1c1cc[c]cc1 + C[O], 425.2
C-O: CCN1CC1c1ccc([O])cc1 + [CH3], 263.4
C-H: [CH2]CN1CC1c1ccc(OC)cc1 + [H], 427.9
C-H: C[CH]N1CC1c1ccc(OC)cc1 + [H], 396.4
C-H: CCN1[CH]C1c1ccc(OC)cc1 + [H], 442.2
C-H: CCN1C[C]1c1ccc(OC)cc1 + [H], 406.2
C-H: CCN1CC1c1[c]cc(OC)cc1 + [H], 470.5
C-H: CCN1CC1c1c[c]c(OC)cc1 + [H], 469.7
C-H: [CH2]Oc1ccc(C2CN2CC)cc1 + [H], 407.4

NCc1ccccc1CO

C-N: [NH2] + [CH2]c1ccccc1CO, 321.0
C-C: [CH2]N + OCc1[c]cccc1, 412.9
C-C: NCc1[c]cccc1 + [CH2]O, 428.5
C-O: [CH2]c1ccccc1CN + [OH], 355.9
N-H: [NH]Cc1ccccc1CO + [H], 427.1
C-H: N[CH]c1ccccc1CO + [H], 348.0
C-H: NCc1[c]cccc1CO + [H], 469.8
C-H: NCc1c[c]ccc1CO + [H], 472.0
C-H: NCc1cc[c]cc1CO + [H], 471.4
C-H: NCc1ccc[c]c1CO + [H], 471.4
C-H: NCc1ccccc1[CH]O + [H], 370.2
O-H: NCc1ccccc1C[O] + [H], 451.1

CSc1nccc(C2CC2)n1

C-S: [CH3] + [S]c1nccc(C2CC2)n1, 322.5
C-S: C[S] + [c]1nccc(C2CC2)n1, 361.2
C-C: CSc1n[c]ccn1 + [CH]1CC1, 467.2
C-H: [CH2]Sc1nccc(C2CC2)n1 + [H], 397.1
C-H: CSc1n[c]cc(C2CC2)n1 + [H], 446.7
C-H: CSc1nc[c]c(C2CC2)n1 + [H], 480.8
C-H: CSc1nccc([C]2CC2)n1 + [H], 428.6
C-H: CSc1nccc(C2[CH]C2)n1 + [H], 456.6

C1=CC(Cc2ccccc2)C=CC1

C-C: [CH]1C=CCC=C1 + [CH2]c1ccccc1, 222.6
C-C: [CH2]C1C=CCC=C1 + [c]1ccccc1, 435.0
C-H: [C]1=CC(Cc2ccccc2)C=CC1 + [H], 458.7
C-H: [C]1=CCC=CC1Cc1ccccc1 + [H], 459.7
C-H: C1=C[C](Cc2ccccc2)C=CC1 + [H], 314.3
C-H: [CH](c1ccccc1)C1C=CCC=C1 + [H], 371.7
C-H: [c]1ccccc1CC1C=CCC=C1 + [H], 470.0
C-H: [c]1cccc(CC2C=CCC=C2)c1 + [H], 470.4
C-H: [c]1ccc(CC2C=CCC=C2)cc1 + [H], 472.1
C-H: [CH]1C=CC(Cc2ccccc2)C=C1 + [H], 316.8

CS(=O)(=O)CC(O)CO[N+](=O)[O-]

C-S: [CH3] + O=[N+]([O-])OCC(O)C[S](=O)=O, 306.2
C-S: C[S](=O)=O + [CH2]C(O)CO[N+](=O)[O-], 307.0
C-C: [CH2]S(C)(=O)=O + O=[N+]([O-])OC[CH]O, 368.9
C-O: CS(=O)(=O)C[CH]CO[N+](=O)[O-] + [OH], 398.1
C-C: CS(=O)(=O)C[CH]O + [CH2]O[N+](=O)[O-], 348.5
C-O: [CH2]C(O)CS(C)(=O)=O + [O][N+](=O)[O-], 346.9
C-H: [CH2]S(=O)(=O)CC(O)CO[N+](=O)[O-] + [H], 437.5
C-H: CS(=O)(=O)[CH]C(O)CO[N+](=O)[O-] + [H], 430.5
C-H: CS(=O)(=O)C[C](O)CO[N+](=O)[O-] + [H], 378.7
O-H: CS(=O)(=O)CC([O])CO[N+](=O)[O-] + [H], 461.3
N-O: CS(=O)(=O)CC(O)C[O] + O=[N+][O-], 166.6